# Electron affinities of radicals, computed (gas phase, 298.15 K, ±2 kJ/mol)

{"radical": "[C]#CC1C=CCCC1[SiH3]", "anion": "[C-]#CC1C=CCCC1[SiH3]", "electron_affinity_kj_per_mol": 305.8}